**Conformers of CC(C)CNc1cccc(C(=O)O)c1, computed (isolated molecules, atoms numbered as in the SMILES, hydrogens last, ±0.004 eV)**

conformer	shape	relative energy (eV)
1	C1-C2-C4-N5 -60°; C2-C4-N5-C6 -63°; C4-N5-C6-C7 -23°; C9-C10-C11-O12 179°; C10-C11-O13-H28 -180°	0.000
2	C1-C2-C4-N5 64°; C2-C4-N5-C6 88°; C4-N5-C6-C7 168°; C9-C10-C11-O12 -180°; C10-C11-O13-H28 -180°	0.003
3	C1-C2-C4-N5 175°; C2-C4-N5-C6 -65°; C4-N5-C6-C7 161°; C9-C10-C11-O12 2°; C10-C11-O13-H28 -180°	0.003
4	C1-C2-C4-N5 176°; C2-C4-N5-C6 -64°; C4-N5-C6-C7 -23°; C9-C10-C11-O12 0°; C10-C11-O13-H28 180°	0.010
5	C1-C2-C4-N5 -65°; C2-C4-N5-C6 -90°; C4-N5-C6-C7 17°; C9-C10-C11-O12 -180°; C10-C11-O13-H28 -180°	0.016